Dissociation curves (calculated, gas phase, molecules kept rigid in the shapes that they have in contact, zero with the same shapes far apart, ±0.1 kcal/mol)

CC(=C=O)CF and CF, C···C

{"distance_angstrom": 2.97, "interaction_energy_kcal_per_mol": -1.7}
{"distance_angstrom": 3.17, "interaction_energy_kcal_per_mol": -3.1}
{"distance_angstrom": 3.37, "interaction_energy_kcal_per_mol": -3.4}
{"distance_angstrom": 3.57, "interaction_energy_kcal_per_mol": -3.2}
{"distance_angstrom": 3.77, "interaction_energy_kcal_per_mol": -2.9}
{"distance_angstrom": 4.07, "interaction_energy_kcal_per_mol": -2.3}
{"distance_angstrom": 4.37, "interaction_energy_kcal_per_mol": -1.7}
{"distance_angstrom": 4.87, "interaction_energy_kcal_per_mol": -1.1}
{"distance_angstrom": 5.37, "interaction_energy_kcal_per_mol": -0.7}
{"distance_angstrom": 6.37, "interaction_energy_kcal_per_mol": -0.3}
{"distance_angstrom": 7.37, "interaction_energy_kcal_per_mol": -0.2}
{"distance_angstrom": 9.37, "interaction_energy_kcal_per_mol": -0.1}

CSC(C)=S and COC=O, S···C

{"distance_angstrom": 3.16, "interaction_energy_kcal_per_mol": -2.4}
{"distance_angstrom": 3.36, "interaction_energy_kcal_per_mol": -4.5}
{"distance_angstrom": 3.56, "interaction_energy_kcal_per_mol": -5.0}
{"distance_angstrom": 3.76, "interaction_energy_kcal_per_mol": -4.7}
{"distance_angstrom": 3.96, "interaction_energy_kcal_per_mol": -4.1}
{"distance_angstrom": 4.26, "interaction_energy_kcal_per_mol": -3.1}
{"distance_angstrom": 4.56, "interaction_energy_kcal_per_mol": -2.3}
{"distance_angstrom": 5.06, "interaction_energy_kcal_per_mol": -1.3}
{"distance_angstrom": 5.56, "interaction_energy_kcal_per_mol": -0.8}
{"distance_angstrom": 6.56, "interaction_energy_kcal_per_mol": -0.3}
{"distance_angstrom": 7.56, "interaction_energy_kcal_per_mol": -0.2}
{"distance_angstrom": 9.56, "interaction_energy_kcal_per_mol": 0.0}